Calculated bond lengths and angles (gas phase, atoms numbered as in the SMILES, hydrogens last):

C#CC1=CCC[C@H]1F:

bond,length (Å)
C1#C2,1.207
C2-C3,1.421
C3=C4,1.341
C4-C5,1.500
C5-C6,1.537
C6-C7,1.523
C7-F8,1.398
C7-C3,1.507

angle,value (degrees)
C1-C2-C3,177.8
C2-C3-C4,127.1
C2-C3-C7,122.3
C4-C3-C7,110.5
C3-C4-C5,112.3
C4-C5-C6,102.9
C5-C6-C7,105.6
C6-C7-F8,110.3
C6-C7-C3,103.7
F8-C7-C3,108.7

CS/N=C\C=C/O:

bond,length (Å)
C1-S2,1.790
S2-N3,1.688
N3=C4,1.288
C4-C5,1.447
C5=C6,1.344
C6-O7,1.350

angle,value (degrees)
C1-S2-N3,97.2
S2-N3-C4,118.9
N3-C4-C5,127.8
C4-C5-C6,124.5
C5-C6-O7,127.4

O=C=C(Cc1ccc(Cl)cc1)c1ccccc1:

bond,length (Å)
O1=C2,1.163
C2=C3,1.321
C3-C4,1.510
C4-C5,1.514
C5:C6,1.394
C6:C7,1.389
C7:C8,1.388
C8-Cl9,1.732
C8:C10,1.388
C10:C11,1.390
C3-C12,1.472
C12:C13,1.401
C13:C14,1.386
C14:C15,1.393
C15:C16,1.388
C16:C17,1.392
C11:C5,1.392
C17:C12,1.397

angle,value (degrees)
O1-C2-C3,179.6
C2-C3-C4,117.5
C2-C3-C12,119.8
C4-C3-C12,122.7
C3-C4-C5,114.4
C4-C5-C6,119.7
C4-C5-C11,121.7
C6-C5-C11,118.6
C5-C6-C7,121.2
C6-C7-C8,119.0
C7-C8-Cl9,119.5
C7-C8-C10,120.9
Cl9-C8-C10,119.5
C8-C10-C11,119.3